**Reaction energies (computed, gas phase, 298.15 K, ±2 kJ/mol)**

reaction                                                                              type                                                reaction enthalpy (kJ/mol)  ΔG (kJ/mol)
CCCNC[N+](=O)[O-] + chlorine (ClCl) → CC(Cl)CNC[N+](=O)[O-] + hydrogen chloride (Cl)  chlorination of a saturated carbon                  -130.1                      -125.0
CCCNC[N+](=O)[O-] + methane (C) → propane (CCC) + CNC[N+](=O)[O-]                     exchange of groups with methane                     19.1                        13.0
CCCNC[N+](=O)[O-] + 3 hydrogen ([H][H]) → CCCNCN + 2 water (O)                        reduction of the nitro group with hydrogen          -422.0                      -407.9
CCCNC[N+](=O)[O-] + chlorine (ClCl) → CCC(Cl)NC[N+](=O)[O-] + hydrogen chloride (Cl)  chlorination of a saturated carbon                  -133.1                      -130.1
CCNCBr + methane (C) → ethane (CC) + CNCBr                                            exchange of groups with methane                     18.9                        16.0
CCNCBr + hydrogen chloride (Cl) → CCNCCl + hydrogen bromide (Br)                      exchange of bromine for chlorine                    11.3                        11.4
CCNCBr + chlorine (ClCl) → ClCCNCBr + hydrogen chloride (Cl)                          chlorination of a saturated carbon                  -118.9                      -115.3
CCNCBr + ammonia (N) → CCNCN + hydrogen bromide (Br)                                  exchange of bromine for amino                       34.9                        37.7
CCNCBr + chlorine (ClCl) → CC(Cl)NCBr + hydrogen chloride (Cl)                        chlorination of a saturated carbon                  -132.0                      -128.4
CCNCC(C)=O + hydrogen cyanide (C#N) → CCNCC(C)(O)C#N                                  addition of hydrogen cyanide to the carbonyl group  -52.7                       -0.9
CCNCC(C)=O + methanol (CO) → CCNCC(C)(O)OC                                            addition of methanol to the carbonyl group          -47.5                       11.2
CCNCC(C)=O + hydroxylamine (NO) → CCNCC(C)=NO + water (O)                             oxime formation                                     -43.4                       -36.8
CCNCC(C)=O + chlorine (ClCl) → CC(=O)CNC(C)Cl + hydrogen chloride (Cl)                chlorination of a saturated carbon                  -152.9                      -148.0
CCNCC(C)=O + methane (C) → ethane (CC) + CNCC(C)=O                                    exchange of groups with methane                     19.5                        16.6
CCNCC(C)=O + chlorine (ClCl) → CCNC(Cl)C(C)=O + hydrogen chloride (Cl)                chlorination of a saturated carbon                  -144.6                      -141.5
CCNCC(C)=O + water (O) → CCNCC(C)(O)O                                                 hydration of the carbonyl group                     -37.1                       15.3
CCNCC(C)=O + methylamine (CN) → CCNCC(C)=NC + water (O)                               imine formation with methylamine                    -0.9                        3.6
CCNCC(F)(F)F + chlorine (ClCl) → FC(F)(F)CNCCCl + hydrogen chloride (Cl)              chlorination of a saturated carbon                  -120.5                      -116.5
CCNCC(F)(F)F + methane (C) → CC(F)(F)F + CCNC                                         exchange of groups with methane                     8.1                         2.5
CCNCC(F)(F)F + methane (C) → CCNCC + fluoroform (FC(F)F)                              exchange of groups with methane                     35.0                        27.9
CCNCC(F)(F)F + chlorine (ClCl) → CCNC(Cl)C(F)(F)F + hydrogen chloride (Cl)            chlorination of a saturated carbon                  -128.2                      -125.3